## Calculated bonds broken and formed (gas phase, 298.15 K, bond dissociation enthalpies in kJ/mol, machine-learned potential, ±2 kJ/mol)

N#CCN(C=O)Cc1ccncc1 + water (O) → formic acid (O=CO) + N#CCNCc1ccncc1; broken C-N in N#CCN(C=O)Cc1ccncc1 394.9, O-H in water (O) 496.4; formed C-O in formic acid (O=CO) 456.8, N-H in N#CCNCc1ccncc1 411.2; ΔH 891.3 - 868.0 = 23.3 kJ/mol

CC(=O)CNC(=S)NBr + water (O) → acetic acid (CC(=O)O) + CNC(=S)NBr; broken C-C in CC(=O)CNC(=S)NBr 329.3, O-H in water (O) 496.4; formed C-O in acetic acid (CC(=O)O) 457.5, C-H in CNC(=S)NBr 393.5; ΔH 825.7 - 851.0 = -25.3 kJ/mol